# Torsional energies, computed (isolated molecules, the rest relaxed at each angle, atoms numbered as in the SMILES, hydrogens last, ±0.4 kJ/mol)

## CC(C)(C)C1C=CC=CC=C1

C1-C2-C5-C6 angle (degrees),torsional energy (kJ/mol)
0,28.2
30,13.4
60,0.0
90,12.3
120,28.0
150,12.2
180,0.1
210,12.2
240,28.0
270,12.3
300,0.0
330,13.4

## N#C[C@@H](O)C[SiH3]

C2-C3-C5-Si6 angle (degrees),torsional energy (kJ/mol)
0,17.8
30,7.9
60,0.5
90,6.3
120,15.3
150,8.0
180,0.0
210,4.4
240,12.1
270,8.0
300,2.3
330,10.1

## CC(=N)O

C1-C2-O4-H9 angle (degrees),torsional energy (kJ/mol)
0,26.2
30,30.4
60,41.0
90,46.6
120,32.8
150,10.1
180,0.0
210,10.1
240,32.8
270,46.6
300,41.0
330,30.4

## COC(=O)[C@@H]1C=CC2=CC=C[C@@H]21

C1-O2-C3-O4 angle (degrees),torsional energy (kJ/mol)
0,0.0
30,9.5
60,35.7
90,66.8
120,51.9
150,43.3
180,34.7
210,39.7
240,54.1
270,54.6
300,39.9
330,14.4